## Conformers, computed (gas phase, atoms numbered as in the SMILES, hydrogens last, from a machine-learned potential, ±0.004 eV)

### NC/C=C\C=C/c1cccs1

| conformer | shape | relative energy (eV) |
| --- | --- | --- |
| 1 | H12-N1-C2-C3 55°; N1-C2-C3-C4 -116°; C3-C4-C5-C6 -170°; C5-C6-C7-C8 32° | 0.000 |
| 2 | H12-N1-C2-C3 -175°; N1-C2-C3-C4 -131°; C3-C4-C5-C6 172°; C5-C6-C7-C8 -33° | 0.008 |
| 3 | H12-N1-C2-C3 178°; N1-C2-C3-C4 139°; C3-C4-C5-C6 -170°; C5-C6-C7-C8 31° | 0.062 |
| 4 | H12-N1-C2-C3 72°; N1-C2-C3-C4 -123°; C3-C4-C5-C6 58°; C5-C6-C7-C8 41° | 0.084 |
| 5 | H12-N1-C2-C3 61°; N1-C2-C3-C4 124°; C3-C4-C5-C6 -75°; C5-C6-C7-C8 175° | 0.086 |

### O=C(O)C[C@@H]1C(=O)OC[C@H]1CF

| conformer | shape | relative energy (eV) |
| --- | --- | --- |
| 1 | O1-C2-O3-H13 1°; O1-C2-C4-C5 5°; C2-C4-C5-C6 -162°; C9-C10-C11-F12 -55° | 0.000 |
| 2 | O1-C2-O3-H13 -1°; O1-C2-C4-C5 4°; C2-C4-C5-C6 58°; C9-C10-C11-F12 61° | 0.020 |
| 3 | O1-C2-O3-H13 0°; O1-C2-C4-C5 21°; C2-C4-C5-C6 -154°; C9-C10-C11-F12 -170° | 0.051 |
| 4 | O1-C2-O3-H13 1°; O1-C2-C4-C5 -31°; C2-C4-C5-C6 -74°; C9-C10-C11-F12 60° | 0.086 |
| 5 | O1-C2-O3-H13 179°; O1-C2-C4-C5 -123°; C2-C4-C5-C6 -83°; C9-C10-C11-F12 59°; hydrogen bond O3-H···O7 1.77 Å | 0.087 |

### O=C(F)NC(=O)n1cnnn1

| conformer | shape | relative energy (eV) |
| --- | --- | --- |
| 1 | O1-C2-N4-C5 0°; C2-N4-C5-O6 -1°; N4-C5-N7-C8 -180° | 0.000 |
| 2 | O1-C2-N4-C5 2°; C2-N4-C5-O6 141°; N4-C5-N7-C8 163° | 0.231 |

### N#CC/C=N/CC(=O)O

| conformer | shape | relative energy (eV) |
| --- | --- | --- |
| 1 | C2-C3-C4-N5 133°; C4-N5-C6-C7 -82°; N5-C6-C7-O8 27°; C6-C7-O9-H15 -176° | 0.000 |
| 2 | C2-C3-C4-N5 136°; C4-N5-C6-C7 110°; N5-C6-C7-O8 -21°; C6-C7-O9-H15 177° | 0.028 |
| 3 | C2-C3-C4-N5 128°; C4-N5-C6-C7 115°; N5-C6-C7-O8 138°; C6-C7-O9-H15 -178° | 0.042 |
| 4 | C2-C3-C4-N5 0°; C4-N5-C6-C7 -180°; N5-C6-C7-O8 180°; C6-C7-O9-H15 0°; hydrogen bond O9-H···N5 1.97 Å | 0.042 |
| 5 | C2-C3-C4-N5 -129°; C4-N5-C6-C7 179°; N5-C6-C7-O8 -179°; C6-C7-O9-H15 0°; hydrogen bond O9-H···N5 1.96 Å | 0.043 |